Reaction enthalpies from bond strengths (calculated, isolated molecules, 298.15 K, bond dissociation enthalpies in kJ/mol, from a machine-learned potential, ±2 kJ/mol):

CCc1cscc1C(=O)OC + hydrogen peroxide (OO) → water (O) + COC(=O)c1cscc1C(C)O
Broken: H-C in CCc1cscc1C(=O)OC 368.8, O-O in hydrogen peroxide (OO) 209.5
Formed: H-O in water (O) 496.4, C-O in COC(=O)c1cscc1C(C)O 359.3
ΔH = 578.3 - 855.7 = -277.4 kJ/mol

Nc1ccc(COCC2CCC2)cc1 + hydrogen sulfide (S) → mercaptocyclobutane (SC1CCC1) + COCc1ccc(N)cc1
Broken: C-C in Nc1ccc(COCC2CCC2)cc1 367.8, S-H in hydrogen sulfide (S) 380.5
Formed: C-S in mercaptocyclobutane (SC1CCC1) 320.4, C-H in COCc1ccc(N)cc1 402.7
ΔH = 748.3 - 723.1 = 25.2 kJ/mol